Computed positions (Å), relaxed molecules. Atoms in the order of the SMILES, hydrogens last

atom x y z
C1 -1.447 -1.429 1.341
C2 -2.204 -1.018 0.324
C3 -1.712 -0.192 -0.838
C4 -1.794 -0.961 -2.159
C5 -3.191 -1.462 -2.496
N6 -0.359 0.304 -0.674
C7 -0.115 1.311 0.230
C8 1.037 1.531 0.896
P9 2.431 0.396 0.803
C10 3.735 1.490 0.109
C11 2.962 0.402 2.561
H12 -0.400 -1.169 1.412
H13 -1.865 -2.034 2.133
H14 -3.254 -1.290 0.302
H15 -2.360 0.687 -0.925
H16 -1.434 -0.297 -2.945
H17 -1.100 -1.804 -2.107
H18 -3.210 -1.896 -3.495
H19 -3.915 -0.646 -2.476
H20 -3.527 -2.226 -1.798
H21 0.360 -0.408 -0.698
H22 -0.951 1.993 0.351
H23 1.099 2.422 1.511
H24 3.804 2.428 0.661
H25 4.697 0.982 0.147
H26 3.503 1.710 -0.932
H27 3.909 -0.130 2.657
H28 3.086 1.418 2.938
H29 2.218 -0.112 3.167

SMILES: C=C[C@H](CC)N/C=C\P(C)C


atom x y z
C1 -0.362 2.444 2.361
C2 0.300 2.912 1.305
O3 0.997 2.201 0.371
C4 0.974 0.793 0.503
C5 1.792 0.361 1.660
N6 2.434 0.000 2.550
C7 1.521 0.218 -0.763
C8 0.903 -0.720 -1.473
O9 -0.296 -1.238 -1.042
C10 -0.921 -2.127 -1.879
C11 -2.182 -2.622 -1.249
O12 -0.485 -2.437 -2.950
H13 -0.868 3.154 2.993
H14 -0.403 1.403 2.639
H15 0.349 3.963 1.071
H16 -0.048 0.445 0.666
H17 2.472 0.593 -1.109
H18 1.280 -1.133 -2.394
H19 -2.678 -3.306 -1.927
H20 -2.832 -1.780 -1.020
H21 -1.947 -3.124 -0.313

SMILES: C=CO[C@H](C#N)/C=C\OC(C)=O